Conformers (computed, isolated molecules, atoms numbered as in the SMILES, hydrogens last, machine-learned potential, ±0.004 eV)

N#CC[C@@H](O)[C@H](O)Br

conformer: shape | relative energy (eV)
1: C2-C3-C4-O5 67°; C3-C4-O5-H12 -168°; C3-C4-C6-O7 -64°; C4-C6-O7-H14 -43°; hydrogen bond O7-H···O5 2.26 Å | 0.000
2: C2-C3-C4-O5 -67°; C3-C4-O5-H12 174°; C3-C4-C6-O7 -177°; C4-C6-O7-H14 170° | 0.024
3: C2-C3-C4-O5 -50°; C3-C4-O5-H12 -174°; C3-C4-C6-O7 -63°; C4-C6-O7-H14 -39° | 0.040
4: C2-C3-C4-O5 180°; C3-C4-O5-H12 174°; C3-C4-C6-O7 -57°; C4-C6-O7-H14 171° | 0.045
5: C2-C3-C4-O5 58°; C3-C4-O5-H12 -67°; C3-C4-C6-O7 -71°; C4-C6-O7-H14 -48°; hydrogen bond O7-H···O5 2.16 Å | 0.054

COC(=N)CCF

1: C1-O2-C3-N4 2°; O2-C3-C5-C6 -166°; C3-C5-C6-F7 -68° | 0.000
2: C1-O2-C3-N4 0°; O2-C3-C5-C6 -58°; C3-C5-C6-F7 -178° | 0.011
3: C1-O2-C3-N4 0°; O2-C3-C5-C6 123°; C3-C5-C6-F7 69° | 0.026
4: C1-O2-C3-N4 0°; O2-C3-C5-C6 -180°; C3-C5-C6-F7 179° | 0.058
5: C1-O2-C3-N4 2°; O2-C3-C5-C6 54°; C3-C5-C6-F7 60° | 0.100

CC(=O)C/C=N/OC(=O)CCCl

1: C1-C2-C4-C5 -170°; C2-C4-C5-N6 126°; C5-N6-O7-C8 177°; N6-O7-C8-O9 1°; O7-C8-C10-C11 180° | 0.000
2: C1-C2-C4-C5 173°; C2-C4-C5-N6 -125°; C5-N6-O7-C8 -177°; N6-O7-C8-O9 -180°; O7-C8-C10-C11 180° | 0.007
3: C1-C2-C4-C5 -169°; C2-C4-C5-N6 126°; C5-N6-O7-C8 -176°; N6-O7-C8-O9 3°; O7-C8-C10-C11 -148° | 0.008
4: C1-C2-C4-C5 88°; C2-C4-C5-N6 -110°; C5-N6-O7-C8 -179°; N6-O7-C8-O9 1°; O7-C8-C10-C11 179° | 0.024
5: C1-C2-C4-C5 113°; C2-C4-C5-N6 -118°; C5-N6-O7-C8 -179°; N6-O7-C8-O9 -178°; O7-C8-C10-C11 179° | 0.042

O=CCOCS

1: O1-C2-C3-O4 -5°; C2-C3-O4-C5 73°; C3-O4-C5-S6 68°; O4-C5-S6-H12 67° | 0.000
2: O1-C2-C3-O4 170°; C2-C3-O4-C5 178°; C3-O4-C5-S6 -69°; O4-C5-S6-H12 -69° | 0.009
3: O1-C2-C3-O4 167°; C2-C3-O4-C5 -77°; C3-O4-C5-S6 -71°; O4-C5-S6-H12 -67° | 0.039
4: O1-C2-C3-O4 -1°; C2-C3-O4-C5 177°; C3-O4-C5-S6 -69°; O4-C5-S6-H12 -69° | 0.071
5: O1-C2-C3-O4 1°; C2-C3-O4-C5 101°; C3-O4-C5-S6 -57°; O4-C5-S6-H12 -59° | 0.074

C=Cc1ccc2c(Br)c[nH]c2c1

1: C1-C2-C3-C4 0° | 0.000
2: C1-C2-C3-C4 180° | 0.017

CS(=O)(=O)c1nnc2c(n1)NCSC2

1: C1-S2-C5-N6 -1° | 0.000
2: C1-S2-C5-N6 152° | 0.122